# Bond strengths, computed (isolated molecules, 298.15 K, machine-learned potential, ±0.5 kcal/mol)

## c1nc2c(s1)CCN2

bond: radicals formed | bond dissociation enthalpy (kcal/mol)
- C-H: [c]1nc2c(s1)CCN2 + [H] | 111.9
- C-H: [CH]1Cc2scnc2N1 + [H] | 90.9
- N-H: c1nc2c(s1)CC[N]2 + [H] | 82.1
- C-H: [CH]1CNc2ncsc21 + [H] | 81.1

## c1nc2c(s1)CNCS2

- C-H: [c]1nc2c(s1)CNCS2 + [H] | 111.5
- N-H: c1nc2c(s1)C[N]CS2 + [H] | 97.1
- C-H: [CH]1NCc2scnc2S1 + [H] | 92.3
- C-H: [CH]1NCSc2ncsc21 + [H] | 79.4

## c1nc2c(s1)CSC1NCCC21

- C-H: [c]1nc2c(s1)CSC1NCCC21 + [H] | 111.0
- C-H: [CH]1CNC2SCc3scnc3C12 + [H] | 98.3
- N-H: c1nc2c(s1)CSC1[N]CCC21 + [H] | 94.2
- C-H: [CH]1CC2c3ncsc3CSC2N1 + [H] | 91.5
- C-H: c1nc2c(s1)CS[C]1NCCC12 + [H] | 87.5
- C-H: c1nc2c(s1)CSC1NCC[C]21 + [H] | 86.6
- C-H: [CH]1SC2NCCC2c2ncsc21 + [H] | 80.6

## c1nc2c(s1)SCCC2

- C-H: [c]1nc2c(s1)SCCC2 + [H] | 111.0
- C-H: [CH]1CSc2scnc2C1 + [H] | 98.2
- C-H: [CH]1CCc2ncsc2S1 + [H] | 93.1
- C-H: [CH]1CCSc2scnc21 + [H] | 86.0